Electron affinities of radicals (calculated, isolated molecules, 298.15 K, ±0.5 kcal/mol)

radical: anion; electron affinity (kcal/mol)
N#C[C](F)c1csnn1: N#C[C-](F)c1csnn1; 53.4
C=CS(=O)(=O)[CH]COC: C=CS(=O)(=O)[CH-]COC; 56.3